Proton affinities (calculated, gas phase, 298.15 K, ±0.5 kcal/mol):

**C=C(O)C[Si](C)(C)C**

| ion formed | atom | proton affinity (kcal/mol) |
| --- | --- | --- |
| C=C([OH2+])C[Si](C)(C)C | O | 185.9 |

**C=C(O)Cc1ccco1**

| ion formed | atom | proton affinity (kcal/mol) |
| --- | --- | --- |
| C=C([OH2+])Cc1ccco1 | O | 189.9 |

**C=CC=C(O)CC1CC1**

| ion formed | atom | proton affinity (kcal/mol) |
| --- | --- | --- |
| C=CC=C([OH2+])CC1CC1 | O | 189.9 |

**C=CCC(=C)O**

| ion formed | atom | proton affinity (kcal/mol) |
| --- | --- | --- |
| C=CCC(=C)[OH2+] | O | 183.6 |

**C=CCCC(=C)O**

| ion formed | atom | proton affinity (kcal/mol) |
| --- | --- | --- |
| C=CCCC(=C)[OH2+] | O | 190.3 |

**CC(=O)C=C(O)CCF**

| ion formed | atom | proton affinity (kcal/mol) |
| --- | --- | --- |
| CC(=[OH+])C=C(O)CCF | O | 209.4 |

**CC(=O)C=C(O)CCN**

| ion formed | atom | proton affinity (kcal/mol) |
| --- | --- | --- |
| CC(=O)C=C(O)CC[NH3+] | N | 225.6 |

**CC(=O)CC=C(C)O**

| ion formed | atom | proton affinity (kcal/mol) |
| --- | --- | --- |
| CC(=[OH+])CC=C(C)O | O | 208.3 |